Conformers, computed (isolated molecules, atoms numbered as in the SMILES, hydrogens last, from a machine-learned potential, ±0.004 eV):

CC(=O)[C@@H](CCO)C(=O)NCC(C)C

conformer,shape,ΔE (eV)
1,C1-C2-C4-C5 95°; C2-C4-C5-C6 177°; C4-C5-C6-O7 50°; C5-C6-O7-H23 -79°; C2-C4-C8-O9 151°; hydrogen bond O7-H···O9 2.01 Å; hydrogen bond N10-H···O3 1.96 Å,0.000
2,C1-C2-C4-C5 93°; C2-C4-C5-C6 177°; C4-C5-C6-O7 49°; C5-C6-O7-H23 -79°; C2-C4-C8-O9 152°; hydrogen bond O7-H···O9 2.00 Å; hydrogen bond N10-H···O3 1.94 Å,0.051
3,C1-C2-C4-C5 133°; C2-C4-C5-C6 -72°; C4-C5-C6-O7 53°; C5-C6-O7-H23 62°; C2-C4-C8-O9 131°; hydrogen bond N10-H···O3 2.13 Å,0.103
4,C1-C2-C4-C5 52°; C2-C4-C5-C6 70°; C4-C5-C6-O7 -64°; C5-C6-O7-H23 165°; C2-C4-C8-O9 171°; hydrogen bond N10-H···O3 1.86 Å,0.145
5,C1-C2-C4-C5 -88°; C2-C4-C5-C6 -50°; C4-C5-C6-O7 -51°; C5-C6-O7-H23 79°; C2-C4-C8-O9 -87°; hydrogen bond O7-H···O3 2.15 Å,0.164

CC(=O)[C@@H](CS(C)(=O)=O)C(=O)NCN

conformer,shape,ΔE (eV)
1,C1-C2-C4-C5 -172°; C2-C4-C5-S6 -132°; C4-C5-S6-C7 76°; C2-C4-C10-O11 -28°; C4-C10-N12-C13 171°; hydrogen bond N12-H···O8 2.07 Å,0.000
2,C1-C2-C4-C5 176°; C2-C4-C5-S6 -131°; C4-C5-S6-C7 -178°; C2-C4-C10-O11 -17°; C4-C10-N12-C13 167°; hydrogen bond N12-H···O8 1.99 Å,0.037
3,C1-C2-C4-C5 130°; C2-C4-C5-S6 -76°; C4-C5-S6-C7 171°; C2-C4-C10-O11 143°; C4-C10-N12-C13 -177°; hydrogen bond N12-H···O3 2.08 Å,0.046
4,C1-C2-C4-C5 50°; C2-C4-C5-S6 61°; C4-C5-S6-C7 155°; C2-C4-C10-O11 -174°; C4-C10-N12-C13 -174°; hydrogen bond N12-H···O3 1.89 Å,0.087
5,C1-C2-C4-C5 132°; C2-C4-C5-S6 -79°; C4-C5-S6-C7 -78°; C2-C4-C10-O11 149°; C4-C10-N12-C13 -171°; hydrogen bond N12-H···O3 2.12 Å,0.098

CC(=O)C[C@@H](C(N)=O)C(=O)NCC(C)C

conformer,shape,ΔE (eV)
1,C1-C2-C4-C5 -130°; C2-C4-C5-C6 -79°; C4-C5-C6-N7 23°; C5-C6-N7-H22 173°; C4-C5-C9-O10 5°; hydrogen bond N7-H···O3 1.84 Å; hydrogen bond N11-H···O8 2.09 Å,0.000
2,C1-C2-C4-C5 174°; C2-C4-C5-C6 154°; C4-C5-C6-N7 121°; C5-C6-N7-H22 -176°; C4-C5-C9-O10 -89°; hydrogen bond N7-H···O10 1.90 Å; hydrogen bond N11-H···O3 2.14 Å,0.014
3,C1-C2-C4-C5 173°; C2-C4-C5-C6 154°; C4-C5-C6-N7 121°; C5-C6-N7-H22 -13°; C4-C5-C9-O10 -89°; hydrogen bond N7-H···O10 1.90 Å; hydrogen bond N11-H···O3 2.15 Å,0.014
4,C1-C2-C4-C5 176°; C2-C4-C5-C6 82°; C4-C5-C6-N7 -82°; C5-C6-N7-H22 10°; C4-C5-C9-O10 54°; hydrogen bond N7-H···O3 2.04 Å; hydrogen bond N11-H···O8 1.88 Å,0.037
5,C1-C2-C4-C5 -175°; C2-C4-C5-C6 77°; C4-C5-C6-N7 -89°; C5-C6-N7-H22 14°; C4-C5-C9-O10 65°; hydrogen bond N7-H···O3 2.11 Å; hydrogen bond N11-H···O8 1.87 Å,0.046

CC(=O)CNC(=O)[C@@H](CN)N(C)C

conformer,shape,ΔE (eV)
1,C1-C2-C4-N5 -167°; C2-C4-N5-C6 78°; C4-N5-C6-O7 11°; N5-C6-C8-C9 -86°; C6-C8-C9-N10 -54°,0.000
2,C1-C2-C4-N5 179°; C2-C4-N5-C6 166°; C4-N5-C6-O7 4°; N5-C6-C8-C9 -91°; C6-C8-C9-N10 -58°,0.009
3,C1-C2-C4-N5 -165°; C2-C4-N5-C6 70°; C4-N5-C6-O7 15°; N5-C6-C8-C9 80°; C6-C8-C9-N10 -63°; hydrogen bond N5-H···N10 2.27 Å; hydrogen bond N10-H···O3 2.19 Å,0.025
4,C1-C2-C4-N5 -31°; C2-C4-N5-C6 95°; C4-N5-C6-O7 -2°; N5-C6-C8-C9 -155°; C6-C8-C9-N10 -72°; hydrogen bond N10-H···O7 2.26 Å,0.049
5,C1-C2-C4-N5 -180°; C2-C4-N5-C6 -163°; C4-N5-C6-O7 -6°; N5-C6-C8-C9 144°; C6-C8-C9-N10 -174°,0.075

CC(=O)N[C@@H](CC(C)C)C(=O)NCN

conformer,shape,ΔE (eV)
1,C1-C2-N4-C5 175°; C2-N4-C5-C6 103°; N4-C5-C6-C7 -65°; C5-C6-C7-C8 -68°; N4-C5-C10-O11 -27°,0.000
2,C1-C2-N4-C5 177°; C2-N4-C5-C6 78°; N4-C5-C6-C7 76°; C5-C6-C7-C8 176°; N4-C5-C10-O11 -15°,0.002
3,C1-C2-N4-C5 -176°; C2-N4-C5-C6 151°; N4-C5-C6-C7 -59°; C5-C6-C7-C8 -56°; N4-C5-C10-O11 -116°; hydrogen bond N12-H···O3 2.05 Å,0.003
4,C1-C2-N4-C5 -169°; C2-N4-C5-C6 161°; N4-C5-C6-C7 -177°; C5-C6-C7-C8 -179°; N4-C5-C10-O11 160°,0.073

CC(=O)N[C@@H](CC(F)(F)F)C(=O)NCC(C)(C)C

conformer,shape,ΔE (eV)
1,C1-C2-N4-C5 -173°; C2-N4-C5-C6 153°; N4-C5-C6-C7 -60°; C5-C6-C7-F8 -49°; N4-C5-C11-O12 -107°; hydrogen bond N13-H···O3 2.00 Å,0.000
2,C1-C2-N4-C5 -174°; C2-N4-C5-C6 152°; N4-C5-C6-C7 -61°; C5-C6-C7-F8 -49°; N4-C5-C11-O12 -115°; hydrogen bond N13-H···O3 1.96 Å,0.031
3,C1-C2-N4-C5 176°; C2-N4-C5-C6 156°; N4-C5-C6-C7 -155°; C5-C6-C7-F8 65°; N4-C5-C11-O12 -93°; hydrogen bond N13-H···O3 2.16 Å,0.082
4,C1-C2-N4-C5 178°; C2-N4-C5-C6 77°; N4-C5-C6-C7 -179°; C5-C6-C7-F8 164°; N4-C5-C11-O12 -35°,0.137
5,C1-C2-N4-C5 -179°; C2-N4-C5-C6 68°; N4-C5-C6-C7 56°; C5-C6-C7-F8 -70°; N4-C5-C11-O12 -5°,0.151